Enthalpies of isomers (computed, isolated molecules, 298.15 K, machine-learned potential, ±1.4 kJ/mol):

C16H23N5OS:

isomer: ΔH relative to the lowest isomer listed (kJ/mol)
- C=C[C@]1(Oc2ccnnn2)CNC[C@@](C#N)(SCC(C)(C)C)C1: 7
- C=C[C@]1(Oc2ccnnn2)CNC[C@](C#N)(SCC(C)(C)C)C1: 0

C6H8O5:

- CC(=O)O[C@H]1C[C@H](O)OC1=O: 4
- CC(=O)O[C@H]1C[C@@H](O)OC1=O: 0

C9H17NO:

- CO[C@]12CCCC[C@@H]1NCC2: 10
- CO[C@]12CCCC[C@H]1NCC2: 0

C3H5ClO2S:

- CS(=O)(=O)/C=C/Cl: 139
- OCOC(=S)CCl: 87
- O=C(CCl)OCS: 38
- O=C(CS)OCCl: 35
- O=C(O)CSCCl: 0

C6H9NO:

- C#CC[C@H]1O[C@@H]1CN: 217
- CN(C)C=C=CC=O: 153
- CC#CCNC(C)=O: 44
- C=NC(=O)CC(=C)C: 34
- O=C=NCC1CCC1: 6
- C=C(C)[C@H]1CC(=O)N1: 0

C6H10S:

- C#CCSCCC: 125
- C#CCCCSC: 121
- CC#CCSCC: 107
- C=CS[C@H](C)C=C: 67
- C=CC/C(C)=C\S: 51
- C=C(C)/C=C/CS: 35
- S[C@H]1[C@@H]2CCC[C@H]12: 22
- CS[C@H]1C=CCC1: 0